Tautomeric equilibria (calculated, gas phase, 298.15 K, from a machine-learned potential, ±2 kJ/mol)

| tautomer A | tautomer B | ΔH (A to B) (kJ/mol) | ΔG (A to B) (kJ/mol) | B at equilibrium (%) |
| --- | --- | --- | --- | --- |
| O=[N+]([O-])C(O)=CC=C(O)Cl | O=C(Cl)CCC(=O)[N+](=O)[O-] | -80.2 | -80.7 | >99 |
| O=C(CC=C(O)Cl)[N+](=O)[O-] | O=C(Cl)CCC(=O)[N+](=O)[O-] | -74.2 | -76.9 | >99 |
| O=C(Cl)CC=C(O)[N+](=O)[O-] | O=C(Cl)CCC(=O)[N+](=O)[O-] | -31.2 | -31.8 | >99 |
| C=C(O)C1CC(C2CC2)OC1=O | CC(=O)C1CC(C2CC2)OC1=O | -47.6 | -52.3 | >99 |
| C=C(O)C1=C(O)OC(C2CC2)C1 | CC(=O)C1CC(C2CC2)OC1=O | -119.5 | -121.2 | >99 |
| CC(O)=C1CC(C2CC2)OC1=O | CC(=O)C1CC(C2CC2)OC1=O | -2.8 | -4.8 | 87 |
| CC(=O)C1=C(O)OC(C2CC2)C1 | CC(=O)C1CC(C2CC2)OC1=O | -37.2 | -37.1 | >99 |
| COC(O)=CCCCC(=N)O | COC(=O)CCCCC(N)=O | -156.0 | -157.6 | >99 |
| COC(O)=CCCCC(N)=O | COC(=O)CCCCC(N)=O | -107.3 | -106.8 | >99 |
| COC(=O)CCCCC(=N)O | COC(=O)CCCCC(N)=O | -58.2 | -55.9 | >99 |
| COC(O)=CCCC=C(N)O | COC(=O)CCCCC(N)=O | -208.6 | -206.7 | >99 |
| C=C1OC(C(=N)O)C=C1C(C)(C)C | Cc1oc(C(N)=O)cc1C(C)(C)C | -113.8 | -120.0 | >99 |
| C=C1OC(C(N)=O)C=C1C(C)(C)C | Cc1oc(C(N)=O)cc1C(C)(C)C | -60.0 | -65.1 | >99 |
| Cc1oc(C(=N)O)cc1C(C)(C)C | Cc1oc(C(N)=O)cc1C(C)(C)C | -48.7 | -52.5 | >99 |
| C=c1oc(=C(N)O)cc1C(C)(C)C | Cc1oc(C(N)=O)cc1C(C)(C)C | -140.7 | -146.2 | >99 |
| OC(O)=CC=S | O=C(O)CC=S | -7.5 | -15.1 | >99 |
| O=C(O)C=CS | O=C(O)CC=S | 26.5 | 22.0 | <1 |
| C=CC1C=C(O)N(F)C1 | C=CC1CC(=O)N(F)C1 | -65.0 | -64.4 | >99 |